**Enthalpies of isomers, calculated (gas phase, 298.15 K)**

C13H15F3S (±0.03 eV):

isomer: enthalpy above the lowest of these (eV)
CC(C)([C@@H]1Cc2ccccc2CS1)C(F)(F)F: 0.000
C[C@@H]1CCc2cccc(C(F)(F)F)c2[C@@H](S)C1: 0.136
FC(F)[C@@H]1C[C@H](CSc2ccccc2)[C@H](F)C1: 0.651

C9H13F (±0.009 eV):

CC#C[C@@H]1CC[C@H](CF)C1: 0.000
CC#C[C@@H]1CC[C@@H](CF)C1: 0.008

C3H7NO3Si (±0.016 eV):

NC(=O)CO[SiH2]C=O: 0.000
CC(=O)C[SiH2][N+](=O)[O-]: 2.761